Computed conformers (isolated molecules, atoms numbered as in the SMILES, hydrogens last, ±0.4 kJ/mol)

CC(=O)C[C@H](C)[C@]12CCCC[C@H]1CCO2:

| conformer | shape | ΔE (kJ/mol) |
| --- | --- | --- |
| 1 | C1-C2-C4-C5 169°; C2-C4-C5-C6 -76°; C4-C5-C7-C8 61°; C5 on C7 equatorial; O15 on C7 axial; C13 on C12 equatorial | 0.00 |
| 2 | C1-C2-C4-C5 167°; C2-C4-C5-C6 -75°; C4-C5-C7-C8 -72°; C5 on C7 axial; O15 on C7 equatorial; C13 on C12 axial | 0.67 |
| 3 | C1-C2-C4-C5 56°; C2-C4-C5-C6 -168°; C4-C5-C7-C8 -174° | 8.64 |
| 4 | C1-C2-C4-C5 127°; C2-C4-C5-C6 -67°; C4-C5-C7-C8 67° | 9.28 |
| 5 | C1-C2-C4-C5 -158°; C2-C4-C5-C6 -145°; C4-C5-C7-C8 -57° | 9.29 |

CC(=O)C[C@H](C)[C@]12CCCC[C@@H]1CCO2:

| conformer | shape | ΔE (kJ/mol) |
| --- | --- | --- |
| 1 | C1-C2-C4-C5 168°; C2-C4-C5-C6 -74°; C4-C5-C7-C8 -72°; C5 on C7 axial; O15 on C7 equatorial; C13 on C12 equatorial | 0.00 |
| 2 | C1-C2-C4-C5 -162°; C2-C4-C5-C6 -136°; C4-C5-C7-C8 -65°; C5 on C7 axial; O15 on C7 equatorial; C13 on C12 equatorial | 0.26 |
| 3 | C1-C2-C4-C5 125°; C2-C4-C5-C6 66°; C4-C5-C7-C8 -73°; C5 on C7 axial; O15 on C7 equatorial; C13 on C12 equatorial | 1.48 |
| 4 | C1-C2-C4-C5 -86°; C2-C4-C5-C6 -77°; C4-C5-C7-C8 -74°; C5 on C7 axial; O15 on C7 equatorial; C13 on C12 equatorial | 5.78 |
| 5 | C1-C2-C4-C5 -67°; C2-C4-C5-C6 78°; C4-C5-C7-C8 -53°; C5 on C7 axial; O15 on C7 equatorial; C13 on C12 equatorial | 10.12 |

CC(=O)C[C@H](C)[C@@]12CCCC[C@H]1CCO2:

| conformer | shape | ΔE (kJ/mol) |
| --- | --- | --- |
| 1 | C1-C2-C4-C5 -140°; C2-C4-C5-C6 -153°; C4-C5-C7-C8 79°; C5 on C7 axial; O15 on C7 equatorial; C13 on C12 equatorial | 0.00 |
| 2 | C1-C2-C4-C5 139°; C2-C4-C5-C6 -63°; C4-C5-C7-C8 -169°; C5 on C7 axial; O15 on C7 equatorial; C13 on C12 equatorial | 5.35 |
| 3 | C1-C2-C4-C5 -168°; C2-C4-C5-C6 -140°; C4-C5-C7-C8 171°; C5 on C7 axial; O15 on C7 equatorial; C13 on C12 equatorial | 6.04 |
| 4 | C1-C2-C4-C5 165°; C2-C4-C5-C6 -74°; C4-C5-C7-C8 74°; C5 on C7 axial; O15 on C7 equatorial; C13 on C12 equatorial | 6.65 |
| 5 | C1-C2-C4-C5 -57°; C2-C4-C5-C6 -56°; C4-C5-C7-C8 -170°; C5 on C7 axial; O15 on C7 equatorial; C13 on C12 equatorial | 7.40 |

CC(=O)C[C@H](C)[C@@]12CCCC[C@@H]1CCO2:

| conformer | shape | ΔE (kJ/mol) |
| --- | --- | --- |
| 1 | C1-C2-C4-C5 -135°; C2-C4-C5-C6 -159°; C4-C5-C7-C8 70° | 0.00 |
| 2 | C1-C2-C4-C5 -70°; C2-C4-C5-C6 76°; C4-C5-C7-C8 -176°; C5 on C7 axial; O15 on C7 equatorial; C13 on C12 axial | 2.18 |
| 3 | C1-C2-C4-C5 -140°; C2-C4-C5-C6 -158°; C4-C5-C7-C8 76° | 4.12 |
| 4 | C1-C2-C4-C5 178°; C2-C4-C5-C6 -75°; C4-C5-C7-C8 60°; C5 on C7 axial; O15 on C7 equatorial; C13 on C12 axial | 7.76 |
| 5 | C1-C2-C4-C5 -69°; C2-C4-C5-C6 -73°; C4-C5-C7-C8 164°; C5 on C7 axial; O15 on C7 equatorial; C13 on C12 axial | 9.49 |

CC(=O)C[C@H](C)[C@H]1[C@H]2CCC[C@@]2(NC(C)=O)CC[C@@]1(CN)C(N)=O:

| conformer | shape | ΔE (kJ/mol) |
| --- | --- | --- |
| 1 | C1-C2-C4-C5 165°; C2-C4-C5-C6 -73°; C4-C5-C7-C8 71°; C11-C12-N13-C14 -171°; C12-N13-C14-C15 -178°; hydrogen bond N23-H···N21 2.06 Å | 0.00 |
| 2 | C1-C2-C4-C5 -155°; C2-C4-C5-C6 -162°; C4-C5-C7-C8 84°; C11-C12-N13-C14 -70°; C12-N13-C14-C15 29°; C5 on C7 equatorial; C9 on C8 axial; C11 on C12 equatorial; N13 on C12 axial; C20 on C19 equatorial; C22 on C19 axial; hydrogen bond N21-H···O3 2.13 Å; hydrogen bond N23-H···N21 1.96 Å | 2.64 |
| 3 | C1-C2-C4-C5 162°; C2-C4-C5-C6 -72°; C4-C5-C7-C8 47°; C11-C12-N13-C14 61°; C12-N13-C14-C15 180°; C5 on C7 equatorial; C9 on C8 axial; C11 on C12 equatorial; N13 on C12 axial; C20 on C19 equatorial; C22 on C19 axial; hydrogen bond N23-H···N21 1.96 Å | 3.60 |
| 4 | C1-C2-C4-C5 168°; C2-C4-C5-C6 -77°; C4-C5-C7-C8 -77°; C11-C12-N13-C14 -174°; C12-N13-C14-C15 178°; hydrogen bond N23-H···N21 2.01 Å | 5.35 |
| 5 | C1-C2-C4-C5 -154°; C2-C4-C5-C6 -136°; C4-C5-C7-C8 -113°; C11-C12-N13-C14 -59°; C12-N13-C14-C15 176°; C5 on C7 equatorial; C9 on C8 axial; C11 on C12 equatorial; N13 on C12 axial; C20 on C19 equatorial; C22 on C19 axial; hydrogen bond N23-H···N21 1.94 Å | 16.50 |

CC(=O)C[C@H](C)[C@@H]1[C@H]2CCC[C@]2(NC(C)=O)CC[C@@]1(CN)C(N)=O:

| conformer | shape | ΔE (kJ/mol) |
| --- | --- | --- |
| 1 | C1-C2-C4-C5 159°; C2-C4-C5-C6 -79°; C4-C5-C7-C8 33°; C11-C12-N13-C14 -67°; C12-N13-C14-C15 -177°; C5 on C7 equatorial; C9 on C8 equatorial; C11 on C12 equatorial; N13 on C12 axial; C20 on C19 axial; C22 on C19 equatorial; hydrogen bond N23-H···N21 1.99 Å | 0.00 |
| 2 | C1-C2-C4-C5 -82°; C2-C4-C5-C6 85°; C4-C5-C7-C8 -79°; C11-C12-N13-C14 -66°; C12-N13-C14-C15 178°; C5 on C7 equatorial; C9 on C8 equatorial; C11 on C12 equatorial; N13 on C12 axial; C20 on C19 axial; C22 on C19 equatorial; hydrogen bond N23-H···N21 1.98 Å | 3.00 |
| 3 | C1-C2-C4-C5 166°; C2-C4-C5-C6 60°; C4-C5-C7-C8 -164°; C11-C12-N13-C14 -68°; C12-N13-C14-C15 -174°; C5 on C7 equatorial; C9 on C8 equatorial; C11 on C12 equatorial; N13 on C12 axial; C20 on C19 axial; C22 on C19 equatorial; hydrogen bond N23-H···N21 1.99 Å | 3.90 |
| 4 | C1-C2-C4-C5 -164°; C2-C4-C5-C6 -160°; C4-C5-C7-C8 179°; C11-C12-N13-C14 160°; C12-N13-C14-C15 -177°; C5 on C7 equatorial; C9 on C8 equatorial; C11 on C12 equatorial; N13 on C12 axial; C20 on C19 axial; C22 on C19 equatorial; hydrogen bond N21-H···O24 2.27 Å; hydrogen bond N23-H···O16 1.92 Å | 15.26 |
| 5 | C1-C2-C4-C5 167°; C2-C4-C5-C6 -69°; C4-C5-C7-C8 -175°; C11-C12-N13-C14 -67°; C12-N13-C14-C15 -179°; C5 on C7 equatorial; C9 on C8 equatorial; C11 on C12 equatorial; N13 on C12 axial; C20 on C19 axial; C22 on C19 equatorial | 24.20 |